## Bond lengths and angles of CC(=O)c1cc(F)ncc1/C=N\O, calculated (gas phase, atoms numbered as in the SMILES, hydrogens last)

| bond | length (Å) |
| --- | --- |
| C1-C2 | 1.502 |
| C2=O3 | 1.209 |
| C2-C4 | 1.505 |
| C4:C5 | 1.384 |
| C5:C6 | 1.390 |
| C6-F7 | 1.331 |
| C6:N8 | 1.305 |
| N8:C9 | 1.340 |
| C9:C10 | 1.389 |
| C10-C11 | 1.474 |
| C11=N12 | 1.277 |
| N12-O13 | 1.401 |
| C10:C4 | 1.404 |

| angle | value (degrees) |
| --- | --- |
| C1-C2-O3 | 123.2 |
| C1-C2-C4 | 117.5 |
| O3-C2-C4 | 119.3 |
| C2-C4-C5 | 120.1 |
| C2-C4-C10 | 121.1 |
| C5-C4-C10 | 118.6 |
| C4-C5-C6 | 117.5 |
| C5-C6-F7 | 117.9 |
| C5-C6-N8 | 125.9 |
| F7-C6-N8 | 116.3 |
| C6-N8-C9 | 116.1 |
| N8-C9-C10 | 124.3 |
| C9-C10-C11 | 118.0 |
| C9-C10-C4 | 117.6 |